# Conformers of O=S(=O)(CN/C=N/O)c1sc2cncc(OC(F)(F)F)c2c1F, calculated (gas phase, atoms numbered as in the SMILES, hydrogens last, ±0.1 kcal/mol)

conformer	shape	energy above the lowest (kcal/mol)
1	O1-S2-C4-N5 175°; S2-C4-N5-C6 -94°; C4-N5-C6-N7 -9°; C6-N7-O8-H28 176°; O1-S2-C9-S10 -23°	0.00
2	O1-S2-C4-N5 -47°; S2-C4-N5-C6 -92°; C4-N5-C6-N7 -10°; C6-N7-O8-H28 177°; O1-S2-C9-S10 -154°	0.95
3	O1-S2-C4-N5 178°; S2-C4-N5-C6 -164°; C4-N5-C6-N7 8°; C6-N7-O8-H28 177°; O1-S2-C9-S10 -17°	2.40
4	O1-S2-C4-N5 180°; S2-C4-N5-C6 161°; C4-N5-C6-N7 -9°; C6-N7-O8-H28 -178°; O1-S2-C9-S10 -131°	2.56
5	O1-S2-C4-N5 179°; S2-C4-N5-C6 -167°; C4-N5-C6-N7 9°; C6-N7-O8-H28 176°; O1-S2-C9-S10 -17°	2.59